Enthalpies of isomers (calculated, gas phase, 298.15 K)

C14H16N2S (±0.7 kcal/mol):

isomer: relative enthalpy (kcal/mol)
C[C@H](c1csnn1)[C@H]1CCCc2ccccc21: 10.9
C[C@H](c1cccnc1)N(C)c1ccccc1S: 11.5
CC(C)c1ccnc(CSc2ccccn2)c1: 0.0

C5H8FNO2 (±0.19 kcal/mol):

O=C(CCCO)/N=C\F: 1.7
O=C(CCCO)/N=C/F: 0.0

C9H11NO (±0.2 kcal/mol):

N#C/C=C/[C@H](C=O)C1CCC1: 1.5
N#C/C=C\[C@H](C=O)C1CCC1: 0.0

C7H12O4S (±0.5 kcal/mol):

C=C(C)COC(=O)CS(C)(=O)=O: 23.8
COC(=O)C[C@H](OC(C)=O)SC: 0.0
COC(=O)[C@H]1CC[C@@H]1S(C)(=O)=O: 26.6
CO[C@H]1CC[C@H](S(C)(=O)=O)C1=O: 29.8
CC(C)C(=O)CC(=O)S(C)(=O)=O: 24.8

C11H17N5O5 (±0.9 kcal/mol):

C[C@]12[C@@H](/C=C/C(=O)O)NC[C@@H]1[C@@H](N(N)C(N)=O)[C@H]2[N+](=O)[O-]: 55.7
CC(=O)[C@](NN)(OC(=O)O[C@@H]1CCCNC1)c1ncon1: 0.0
C[C@]1(C#N)[C@H]([N+](=O)[O-])CO[C@H](C/C=N\O)C[C@]1(N)/C=N/O: 105.1

C7H10F2O2 (±0.2 kcal/mol):

C#CCC[C@H](O)[C@H](O)C(F)F: 1.0
C#CCC[C@H](O)[C@@H](O)C(F)F: 0.0

C16H28ClNOS (±0.3 kcal/mol):

CCO[C@H]1SC[C@H](Cl)[C@H]1[C@H](C)[C@@H]1CC[C@H]2CCN[C@H]2C1: 2.4
CCO[C@H]1SC[C@H](Cl)[C@H]1[C@@H](C)[C@H]1CC[C@@H]2CCN[C@@H]2C1: 0.0
CCO[C@H]1SC[C@H](Cl)[C@H]1[C@H](C)[C@H]1CC[C@H]2CCN[C@H]2C1: 2.3
CCO[C@H]1SC[C@H](Cl)[C@H]1[C@H](C)[C@@H]1CC[C@@H]2CCN[C@@H]2C1: 4.5

C11H15N5O2S (±0.3 kcal/mol):

CC(C)n1nnc(C#N)c1CS[C@H]1CC[C@@H]1[N+](=O)[O-]: 1.3
CC(C)n1nnc(C#N)c1CS[C@H]1CC[C@H]1[N+](=O)[O-]: 0.0